## Molecules in contact (computed, isolated molecules, best geometry found, against the relaxed molecules far apart, ±0.4 kJ/mol)

pair: binding energy (kJ/mol) | closest contact
- CN(C)CC#N with Clc1ccccc1: 17.6 | H···C 2.75 Å
- C=C[S@@](C)=O with C#C: 19.4 | O···H 2.12 Å
- C=C(C)CCF with c1ccncc1: 19.7 | F···H 2.41 Å
- OCC[SiH3] with Nc1ccccc1: 21.6 | H···C 2.42 Å
- O=C(Br)CCF with CNC: 28.0 | H···H 2.60 Å
- CN(C)C=O with C#N: 32.0 | O···H 1.94 Å